Computed geometry (isolated molecules, Å, at the energy minimum)

18
C5H8N2O3
O -1.82 -1.76 -1.38
C 1.62 1.37 -0.13
H -0.10 -0.13 -2.32
H 1.81 1.89 -1.07
C -1.71 -0.62 0.72
C -1.33 -0.85 -0.75
N -2.57 -1.53 1.19
H -2.87 -1.48 2.15
H -2.86 -2.28 0.59
H -0.75 1.14 -1.25
O -1.26 0.33 1.33
O 1.38 -1.01 -0.10
N 2.84 1.28 0.64
H 3.48 0.64 0.19
C -0.33 0.13 -1.29
H 2.64 0.86 1.54
C 0.95 0.06 -0.46
H 0.89 1.98 0.41
SMILES: NCC(=O)CC(=O)C(N)=O

33
C12H20Si
H 1.05 -0.84 1.41
C -0.11 1.60 -1.58
H 3.74 -2.70 -2.51
Si -1.16 0.22 1.78
H -1.64 -2.20 2.04
H -0.03 -1.81 -2.22
H -1.21 2.64 2.32
H -2.74 0.45 -0.04
C 2.67 -0.88 -2.53
H 2.08 0.09 -0.73
H 3.27 -2.01 -0.86
C -2.00 -1.28 2.51
H -1.81 -1.35 3.58
H 0.28 2.54 -1.96
C -1.73 1.76 2.68
H 2.46 1.18 -2.06
H 1.00 -0.02 2.97
C -1.24 -0.86 -0.80
H -1.42 2.56 -0.28
H -1.75 -1.78 -0.55
C -0.28 -0.87 -1.74
H 1.19 0.92 1.49
C -1.64 0.37 -0.05
C 0.69 0.05 1.93
H -2.80 1.93 2.54
H 2.67 -0.82 -3.62
C 1.98 0.23 -1.81
C 0.48 0.34 -2.17
H 0.43 0.42 -3.26
C 3.26 -1.92 -1.94
H -1.55 1.68 3.75
H -3.08 -1.24 2.36
C -1.06 1.61 -0.65
SMILES: C=CC[C@@H]1C=C[C@H]([Si](C)(C)C)C=C1

28
C12H13FO2
H -1.34 1.48 -0.05
C -0.66 -1.29 0.65
F 3.99 1.23 -2.89
C -2.63 0.03 0.89
C 1.28 0.79 -0.56
H 2.35 -0.35 -4.09
C -1.87 0.57 -0.33
H 0.66 0.70 3.70
H -1.92 -1.38 2.44
H 0.87 -0.82 2.78
O -0.80 0.36 2.35
H 0.20 -1.15 -3.11
H 3.14 1.90 -0.55
H -3.37 -0.72 0.57
C 2.83 0.81 -2.36
C 2.48 1.23 -1.10
H 0.99 1.11 0.44
C 0.44 -0.07 -1.27
H -2.52 0.80 -1.17
O 0.11 -2.20 0.83
C 0.83 -0.48 -2.54
C -1.56 -0.65 1.71
H -3.15 0.80 1.45
C 2.03 -0.04 -3.10
H -1.32 -1.26 -1.35
C -0.85 -0.53 -0.67
H -0.36 -0.72 4.06
C 0.15 -0.16 3.27
SMILES: CO[C@H]1CC[C@@H](c2ccc(F)cc2)C1=O